Calculated bond strengths (isolated molecules, 298.15 K, from a machine-learned potential, ±0.02 eV)

**O=C(CC1Cc2ncncc2N1)c1cccnc1**

bond: radicals formed, bond dissociation enthalpy (eV)
C-C: [CH2]C(=O)c1cccnc1 + [CH]1Cc2ncncc2N1, 3.424
C-H: O=C(CC1[CH]c2ncncc2N1)c1cccnc1 + [H] (hydrogen atom), 3.719
N-H: O=C(CC1Cc2ncncc2[N]1)c1cccnc1 + [H] (hydrogen atom), 3.785
C-C: O=[C]c1cccnc1 + [CH2]C1Cc2ncncc2N1, 3.787
C-H: O=C(C[C]1Cc2ncncc2N1)c1cccnc1 + [H] (hydrogen atom), 3.933
C-H: O=C([CH]C1Cc2ncncc2N1)c1cccnc1 + [H] (hydrogen atom), 4.123
C-C: O=[C]CC1Cc2ncncc2N1 + [c]1cccnc1, 4.311
C-H: O=C(CC1Cc2ncncc2N1)c1[c]nccc1 + [H] (hydrogen atom), 4.596
C-H: O=C(CC1Cc2ncn[c]c2N1)c1cccnc1 + [H] (hydrogen atom), 4.626
C-H: O=C(CC1Cc2ncncc2N1)c1cc[c]nc1 + [H] (hydrogen atom), 4.670
C-H: O=C(CC1Cc2n[c]ncc2N1)c1cccnc1 + [H] (hydrogen atom), 4.755
C-H: O=C(CC1Cc2ncncc2N1)c1[c]ccnc1 + [H] (hydrogen atom), 4.846
C-H: O=C(CC1Cc2ncncc2N1)c1c[c]cnc1 + [H] (hydrogen atom), 4.919

**NCCNc1cccc(N)c1**

C-N: [CH2]CN + [NH]c1cccc(N)c1, 3.253
C-C: [CH2]N + [CH2]Nc1cccc(N)c1, 3.258
C-N: [NH2] (amino radical) + [CH2]CNc1cccc(N)c1, 3.812
N-H: NCC[N]c1cccc(N)c1 + [H] (hydrogen atom), 3.857
C-H: NC[CH]Nc1cccc(N)c1 + [H] (hydrogen atom), 3.896
N-H: [NH]c1cccc(NCCN)c1 + [H] (hydrogen atom), 3.904
C-H: N[CH]CNc1cccc(N)c1 + [H] (hydrogen atom), 3.995
N-H: [NH]CCNc1cccc(N)c1 + [H] (hydrogen atom), 4.352
C-N: [NH]CCN + Nc1c[c]ccc1, 4.376
C-N: NCCNc1c[c]ccc1 + [NH2] (amino radical), 4.493
C-H: NCCNc1c[c]cc(N)c1 + [H] (hydrogen atom), 4.863
C-H: NCCNc1[c]c(N)ccc1 + [H] (hydrogen atom), 4.912
C-H: NCCNc1[c]ccc(N)c1 + [H] (hydrogen atom), 4.926
C-H: NCCNc1cc[c]c(N)c1 + [H] (hydrogen atom), 4.954

**O=C(O)C1CCC(CCl)CC1**

C-Cl: [CH2]C1CCC(C(=O)O)CC1 + [Cl] (chlorine atom), 3.711
C-C: O=C(O)C1CC[CH]CC1 + [CH2]Cl, 3.841
C-H: O=C(O)[C]1CCC(CCl)CC1 + [H] (hydrogen atom), 3.946
C-C: O=[C]O + ClCC1CC[CH]CC1, 3.986
C-H: O=C(O)C1CC[C](CCl)CC1 + [H] (hydrogen atom), 4.153
C-H: O=C(O)C1CCC([CH]Cl)CC1 + [H] (hydrogen atom), 4.244
C-H: O=C(O)C1C[CH]C(CCl)CC1 + [H] (hydrogen atom), 4.319
C-H: O=C(O)C1[CH]CC(CCl)CC1 + [H] (hydrogen atom), 4.331
C-O: O=[C]C1CCC(CCl)CC1 + [OH] (hydroxyl radical), 4.737
O-H: [O]C(=O)C1CCC(CCl)CC1 + [H] (hydrogen atom), 4.751

**CC(C)(C)CS(=O)(=O)NCC#N**

N-S: CC(C)(C)C[S](=O)=O + N#CC[NH], 3.202
C-S: [CH2]C(C)(C)C + N#CCN[S](=O)=O, 3.297
C-N: CC(C)(C)CS([NH])(=O)=O + [CH2]C#N, 3.387
C-C: [CH3] (methyl radical) + C[C](C)CS(=O)(=O)NCC#N, 3.675
C-H: CC(C)(C)CS(=O)(=O)N[CH]C#N + [H] (hydrogen atom), 3.784
C-C: C[C](C)C (tert-butyl radical) + [CH2]S(=O)(=O)NCC#N, 3.853
C-H: CC(C)(C)[CH]S(=O)(=O)NCC#N + [H] (hydrogen atom), 4.266
C-H: [CH2]C(C)(C)CS(=O)(=O)NCC#N + [H] (hydrogen atom), 4.400
N-H: CC(C)(C)CS(=O)(=O)[N]CC#N + [H] (hydrogen atom), 4.447
C-C: [CH2]NS(=O)(=O)CC(C)(C)C + [C]#N, 4.869

**CN(C)CC(O)C(O)F**

C-N: [CH3] (methyl radical) + C[N]CC(O)C(O)F, 3.410
C-C: [CH2]N(C)C + O[CH]C(O)F, 3.572
C-N: C[N]C + [CH2]C(O)C(O)F, 3.591
C-C: CN(C)C[CH]O + O[CH]F, 3.881
C-H: CN(C)[CH]C(O)C(O)F + [H] (hydrogen atom), 4.031
C-H: CN(C)C[C](O)C(O)F + [H] (hydrogen atom), 4.115
C-H: [CH2]N(C)CC(O)C(O)F + [H] (hydrogen atom), 4.125
C-O: CN(C)C[CH]C(O)F + [OH] (hydroxyl radical), 4.206
C-H: CN(C)CC(O)[C](O)F + [H] (hydrogen atom), 4.279
O-H: CN(C)CC(O)C([O])F + [H] (hydrogen atom), 4.497
O-H: CN(C)CC([O])C(O)F + [H] (hydrogen atom), 4.662
C-O: CN(C)CC(O)[CH]F + [OH] (hydroxyl radical), 4.691
C-F: CN(C)CC(O)[CH]O + [F] (fluorine atom), 5.136

**O=S(=O)(c1ccc2ccccc2c1)C1CSN(C=NO)C1**

N-O: [N]=CN1CC(S(=O)(=O)c2ccc3ccccc3c2)CS1 + [OH] (hydroxyl radical), 2.773
C-S: O=[S](=O)c1ccc2ccccc2c1 + ON=CN1C[CH]CS1, 3.070
C-N: O=S(=O)(c1ccc2ccccc2c1)C1C[N]SC1 + [CH]=NO, 3.286
C-S: O=[S](=O)C1CSN(C=NO)C1 + [c]1ccc2ccccc2c1, 3.676
O-H: [O]N=CN1CC(S(=O)(=O)c2ccc3ccccc3c2)CS1 + [H] (hydrogen atom), 3.792
C-H: O=S(=O)(c1ccc2ccccc2c1)C1[CH]N(C=NO)SC1 + [H] (hydrogen atom), 3.973
C-H: O=S(=O)(c1ccc2ccccc2c1)C1[CH]SN(C=NO)C1 + [H] (hydrogen atom), 3.992
C-H: O=S(=O)([C]1CSN(C=NO)C1)c1ccc2ccccc2c1 + [H] (hydrogen atom), 4.150
C-H: O=S(=O)(c1ccc2ccccc2c1)C1CSN([C]=NO)C1 + [H] (hydrogen atom), 4.635
C-H: O=S(=O)(c1ccc2c[c]ccc2c1)C1CSN(C=NO)C1 + [H] (hydrogen atom), 4.902
C-H: O=S(=O)(c1ccc2cc[c]cc2c1)C1CSN(C=NO)C1 + [H] (hydrogen atom), 4.906
C-H: O=S(=O)(c1ccc2[c]cccc2c1)C1CSN(C=NO)C1 + [H] (hydrogen atom), 4.920
C-H: O=S(=O)(c1c[c]c2ccccc2c1)C1CSN(C=NO)C1 + [H] (hydrogen atom), 4.924
C-H: O=S(=O)(c1ccc2ccc[c]c2c1)C1CSN(C=NO)C1 + [H] (hydrogen atom), 4.932
C-H: O=S(=O)(c1[c]cc2ccccc2c1)C1CSN(C=NO)C1 + [H] (hydrogen atom), 4.941
C-H: O=S(=O)(c1[c]c2ccccc2cc1)C1CSN(C=NO)C1 + [H] (hydrogen atom), 4.981